Isomers (computed, gas phase, 298.15 K)

C11H21N5O2 (±0.03 eV):

isomer,enthalpy above the lowest of these (eV)
CN[C@H](N)[C@@H]1CC[C@](C(C)=O)(C(=O)N[C@H]2CN2)N1,0.000
CCO[C@](CCO)(c1ncnnc1N)N(C)CC,0.929
N[C@H]1CN[C@]23CNCN[C@@H]2[C@@H](/C=N/O)CCO[C@H]13,1.698
CCONc1nn[nH]c1[C@H](C[C@H]1O[C@@H]1C)N(C)C,3.352

C12H18N4O2 (±0.012 eV):

isomer,enthalpy above the lowest of these (eV)
O=C(Nc1ncco1)[C@H]1CCC[C@H]2NCN[C@H]2C1,0.000
O=C(Nc1ncco1)[C@H]1CCC[C@@H]2NCN[C@H]2C1,0.064
O=C(Nc1ncco1)[C@H]1CCC[C@H]2NCN[C@@H]2C1,0.085
O=C(Nc1ncco1)[C@H]1CCC[C@@H]2NCN[C@@H]2C1,0.101

C18H25ClFN2OP (±0.015 eV):

isomer,enthalpy above the lowest of these (eV)
CP(C)c1cc(Cl)cc2c1N[C@H]1C[C@H](OCN3CC[C@@H](F)C3)[C@@]21C,0.000
CP(C)c1cc(Cl)cc2c1N[C@H]1C[C@H](OCN3CC[C@H](F)C3)[C@@]21C,0.049